Bond lengths and angles of OOCCc1cccs1, calculated (isolated molecules, atoms numbered as in the SMILES, hydrogens last)

bond	length (Å)
O1-O2	1.452
O2-C3	1.414
C3-C4	1.525
C4-C5	1.496
C5:C6	1.367
C6:C7	1.423
C7:C8	1.365
C8:S9	1.713
S9:C5	1.720

angle	value (degrees)
O1-O2-C3	106.5
O2-C3-C4	113.9
C3-C4-C5	112.8
C4-C5-C6	128.7
C4-C5-S9	120.8
C6-C5-S9	110.4
C5-C6-C7	113.2
C6-C7-C8	112.5
C7-C8-S9	111.2
C8-S9-C5	92.7